Electron affinities of radicals, calculated (gas phase, 298.15 K, ±0.5 kcal/mol):

{"radical": "C=CC[N]C(=O)NS(C)(=O)=O", "anion": "C=CC[N-]C(=O)NS(C)(=O)=O", "electron_affinity_kcal_per_mol": 78.7}
{"radical": "C=CCNC(=O)[N]S(C)(=O)=O", "anion": "C=CCNC(=O)[N-]S(C)(=O)=O", "electron_affinity_kcal_per_mol": 92.9}
{"radical": "[CH2]S(=O)(=O)NC(=O)NCC=C", "anion": "C=CCNC(=O)NS([CH2-])(=O)=O", "electron_affinity_kcal_per_mol": 63.6}
{"radical": "C=CC[N]C(N)=O", "anion": "C=CC[N-]C(N)=O", "electron_affinity_kcal_per_mol": 58.8}
{"radical": "C=CCNC([NH])=O", "anion": "C=CCNC([NH-])=O", "electron_affinity_kcal_per_mol": 60.7}
{"radical": "C=C[N]C(=O)NBr", "anion": "C=C[N-]C(=O)NBr", "electron_affinity_kcal_per_mol": 63.3}
{"radical": "C=CNC(=O)[N]Br", "anion": "C=CNC(=O)[N-]Br", "electron_affinity_kcal_per_mol": 71.7}
{"radical": "C=C[N]C(=O)NC#N", "anion": "C=C[N-]C(=O)NC#N", "electron_affinity_kcal_per_mol": 71.8}
{"radical": "C=CNC(=O)[N]C#N", "anion": "C=CNC(=O)[N-]C#N", "electron_affinity_kcal_per_mol": 89.9}
{"radical": "C=C[N]C(=O)NCC(=O)O", "anion": "C=C[N-]C(=O)NCC(=O)O", "electron_affinity_kcal_per_mol": 70.2}
{"radical": "C=CNC(=O)[N]CC(=O)O", "anion": "C=CNC(=O)[N-]CC(=O)O", "electron_affinity_kcal_per_mol": 82.3}
{"radical": "C=CNC(=O)N[CH]C(=O)O", "anion": "C=CNC(=O)N[CH-]C(=O)O", "electron_affinity_kcal_per_mol": 46.2}
{"radical": "C=CNC(=O)NCC([O])=O", "anion": "C=CNC(=O)NCC(=O)[O-]", "electron_affinity_kcal_per_mol": 97.9}
{"radical": "C=C[N]C(=O)NN", "anion": "C=C[N-]C(=O)NN", "electron_affinity_kcal_per_mol": 55.4}
{"radical": "C=CNC(=O)[N]N", "anion": "C=CNC(=O)[N-]N", "electron_affinity_kcal_per_mol": 40.3}
{"radical": "C=CNC(=O)N[NH]", "anion": "C=CNC(=O)N[NH-]", "electron_affinity_kcal_per_mol": 28.9}